Enthalpies of isomers of C10H12O4, computed (isolated molecules, 298.15 K, ±0.6 kcal/mol)

isomer: ΔH relative to the lowest isomer listed (kcal/mol)
O=C(C[C@H]1CO1)C[C@H](O)c1ccco1: 54.2
COCCC(=O)C(=O)Cc1ccco1: 44.3
C=C[C@H](C#CC)OC(=O)CCC(=O)O: 39.5
COC[C@H]1C(=O)OC[C@@H]1c1ccco1: 28.2
COC(=O)/C=C/C=C/C=C\OC(C)=O: 26.3
COc1ccc([C@H](O)C(=O)CO)cc1: 24.1
COc1cccc(C(=O)OCCO)c1: 13.6
CC(=O)O[C@@H]1C=C[C@@H](OC(C)=O)C=C1: 13.0
CC(=O)CC[C@H](C(=O)O)c1ccco1: 7.0
O=C(OCc1ccccc1)[C@H](O)CO: 6.5
COc1ccc([C@H](O)CC(=O)O)cc1: 2.9
O=C(OCO)[C@H](O)Cc1ccccc1: 0.0